## Reaction enthalpies from bond strengths (calculated, isolated molecules, 298.15 K, bond dissociation enthalpies in kcal/mol, from a machine-learned potential, ±0.5 kcal/mol)

C=Cc1cc(CN)no1 + chlorine (ClCl) -> C=Cc1cc(Cl)no1 + NCCl; broken C-C in C=Cc1cc(CN)no1 101.5, Cl-Cl in chlorine (ClCl) 57.8; formed C-Cl in C=Cc1cc(Cl)no1 98.1, C-Cl in NCCl 81.9; ΔH 159.3 - 180.0 = -20.7 kcal/mol

CC(=O)OCC=NCF + ammonia (N) -> CC(=O)OCN + C=NCF; broken C-C in CC(=O)OCC=NCF 91.1, N-H in ammonia (N) 107.2; formed C-N in CC(=O)OCN 90.4, C-H in C=NCF 100.1; ΔH 198.3 - 190.5 = 7.8 kcal/mol